**Calculated reaction enthalpies from bond strengths (gas phase, 298.15 K, bond dissociation enthalpies in kJ/mol, machine-learned potential, ±3 kJ/mol)**

COP(=O)(CC(=O)CC(C)(C)C)OC + hydrogen peroxide (OO) → COP(=O)(CC(=O)O)OC + CC(C)(C)CO; broken C-C in COP(=O)(CC(=O)CC(C)(C)C)OC 364, O-O in hydrogen peroxide (OO) 210; formed C-O in COP(=O)(CC(=O)O)OC 463, C-O in CC(C)(C)CO 397; ΔH 574 - 860 = -286 kJ/mol